Calculated bond dissociation enthalpies (isolated molecules, 298.15 K, from a machine-learned potential, ±0.4 kcal/mol)

**CP(C)(=O)CS**

bond,radicals formed,bond dissociation enthalpy (kcal/mol)
C-H,[CH2]P(C)(=O)CS + [H],102.8
C-H,CP(C)(=O)[CH]S + [H],88.8
C-P,[CH3] + C[P](=O)CS,87.8
S-H,CP(C)(=O)C[S] + [H],87.3
C-P,C[P](C)=O + [CH2]S,79.4
C-S,[CH2]P(C)(C)=O + [SH],75.3

**C#CCC(N)S**

bond,radicals formed,bond dissociation enthalpy (kcal/mol)
C-H,[C]#CCC(N)S + [H],133.3
C-C,[C]#C + [CH2]C(N)S,125.6
N-H,C#CCC([NH])S + [H],101.6
C-H,C#C[CH]C(N)S + [H],90.0
C-H,C#CC[C](N)S + [H],90.0
S-H,C#CCC(N)[S] + [H],88.4
C-N,C#CC[CH]S + [NH2],83.4
C-C,C#C[CH2] + N[CH]S,70.7
C-S,C#CC[CH]N + [SH],69.9